Reaction enthalpies from bond strengths, computed (isolated molecules, 298.15 K, bond dissociation enthalpies in kJ/mol, ±2 kJ/mol)

CC(=O)OC(C)CCC(N)=O + BrBr → CC(=O)OC(C)CBr + NC(=O)CBr: ΔH -6.8 kJ/mol
  broken: C-C in CC(=O)OC(C)CCC(N)=O 376.3, Br-Br in BrBr 192.5
  formed: C-Br in CC(=O)OC(C)CBr 298.4, C-Br in NC(=O)CBr 277.2

CC(=O)OCC(N)CS + CCl → CCC(N)CS + CC(=O)OCl: ΔH 152.3 kJ/mol
  broken: C-O in CC(=O)OCC(N)CS 374.2, C-Cl in CCl 349.7
  formed: C-C in CCC(N)CS 374.9, O-Cl in CC(=O)OCl 196.7